## Bond lengths and angles (computed, isolated molecules, atoms numbered as in the SMILES, hydrogens last)

### CC[C@H](N)C(=O)NCC(N)=O

| bond | length (Å) |
| --- | --- |
| C1-C2 | 1.523 |
| C2-C3 | 1.530 |
| C3-N4 | 1.464 |
| C3-C5 | 1.523 |
| C5=O6 | 1.229 |
| C5-N7 | 1.342 |
| N7-C8 | 1.448 |
| C8-C9 | 1.527 |
| C9-N10 | 1.352 |
| C9=O11 | 1.217 |

| angle | value (degrees) |
| --- | --- |
| C1-C2-C3 | 113.9 |
| C2-C3-N4 | 110.8 |
| C2-C3-C5 | 108.7 |
| N4-C3-C5 | 111.2 |
| C3-C5-O6 | 120.7 |
| C3-C5-N7 | 115.8 |
| O6-C5-N7 | 123.5 |
| C5-N7-C8 | 122.4 |
| N7-C8-C9 | 113.2 |
| C8-C9-N10 | 114.1 |
| C8-C9-O11 | 121.8 |
| N10-C9-O11 | 124.2 |

### C[C@H](OO)c1ccco1

| bond | length (Å) |
| --- | --- |
| C1-C2 | 1.515 |
| C2-O3 | 1.431 |
| O3-O4 | 1.444 |
| C2-C5 | 1.487 |
| C5:C6 | 1.358 |
| C6:C7 | 1.432 |
| C7:C8 | 1.355 |
| C8:O9 | 1.358 |
| O9:C5 | 1.365 |

| angle | value (degrees) |
| --- | --- |
| C1-C2-O3 | 104.8 |
| C1-C2-C5 | 113.2 |
| O3-C2-C5 | 111.6 |
| C2-O3-O4 | 107.2 |
| C2-C5-C6 | 132.7 |
| C2-C5-O9 | 117.3 |
| C6-C5-O9 | 110.0 |
| C5-C6-C7 | 106.5 |
| C6-C7-C8 | 105.8 |
| C7-C8-O9 | 110.8 |
| C8-O9-C5 | 106.9 |

### C=C[C@H](CCl)O/C=C\CCO

| bond | length (Å) |
| --- | --- |
| C1=C2 | 1.330 |
| C2-C3 | 1.497 |
| C3-C4 | 1.520 |
| C4-Cl5 | 1.786 |
| C3-O6 | 1.419 |
| O6-C7 | 1.365 |
| C7=C8 | 1.333 |
| C8-C9 | 1.497 |
| C9-C10 | 1.525 |
| C10-O11 | 1.415 |

| angle | value (degrees) |
| --- | --- |
| C1-C2-C3 | 123.5 |
| C2-C3-C4 | 109.5 |
| C2-C3-O6 | 107.2 |
| C4-C3-O6 | 110.2 |
| C3-C4-Cl5 | 111.8 |
| C3-O6-C7 | 116.8 |
| O6-C7-C8 | 121.6 |
| C7-C8-C9 | 124.5 |
| C8-C9-C10 | 111.1 |
| C9-C10-O11 | 112.3 |

### C=CCc1ccnc(OC(C)=O)n1

| bond | length (Å) |
| --- | --- |
| C1=C2 | 1.331 |
| C2-C3 | 1.502 |
| C3-C4 | 1.502 |
| C4:C5 | 1.391 |
| C5:C6 | 1.384 |
| C6:N7 | 1.336 |
| N7:C8 | 1.319 |
| C8-O9 | 1.377 |
| O9-C10 | 1.367 |
| C10-C11 | 1.495 |
| C10=O12 | 1.197 |
| C8:N13 | 1.321 |
| N13:C4 | 1.337 |

| angle | value (degrees) |
| --- | --- |
| C1-C2-C3 | 123.9 |
| C2-C3-C4 | 110.3 |
| C3-C4-C5 | 122.6 |
| C3-C4-N13 | 116.5 |
| C5-C4-N13 | 120.9 |
| C4-C5-C6 | 117.2 |
| C5-C6-N7 | 122.5 |
| C6-N7-C8 | 114.5 |
| N7-C8-O9 | 115.4 |
| N7-C8-N13 | 129.0 |
| O9-C8-N13 | 115.6 |
| C8-O9-C10 | 115.0 |
| O9-C10-C11 | 110.2 |
| O9-C10-O12 | 122.9 |

### CN(C)C[SiH2]N

| bond | length (Å) |
| --- | --- |
| C1-N2 | 1.453 |
| N2-C3 | 1.452 |
| N2-C4 | 1.463 |
| C4-Si5 | 1.878 |
| Si5-N6 | 1.709 |

| angle | value (degrees) |
| --- | --- |
| C1-N2-C3 | 109.8 |
| C1-N2-C4 | 110.5 |
| C3-N2-C4 | 110.8 |
| N2-C4-Si5 | 112.4 |
| C4-Si5-N6 | 104.6 |